Calculated bonds broken and formed (isolated molecules, 298.15 K, bond dissociation enthalpies in kcal/mol, machine-learned potential, ±0.5 kcal/mol)

NC(=O)c1ncon1 + chloromethane, CCl -> CC(=O)c1ncon1 + NCl: ΔH 36.8 kcal/mol
  broken: C-N in NC(=O)c1ncon1 103.3, C-Cl in chloromethane, CCl 83.6
  formed: C-C in CC(=O)c1ncon1 88.8, N-Cl in NCl 61.3

CC(=O)C(O)CF + ammonia, N -> NF + CC(=O)C(C)O: ΔH 47.3 kcal/mol
  broken: F-C in CC(=O)C(O)CF 112.0, N-H in ammonia, N 107.2
  formed: F-N in NF 69.7, C-H in CC(=O)C(C)O 102.2

COc1cc(C=O)on1 + chlorine, ClCl -> O=Cc1cc(OCCl)no1 + hydrogen chloride, Cl: ΔH -27.7 kcal/mol
  broken: C-H in COc1cc(C=O)on1 100.0, Cl-Cl in chlorine, ClCl 57.8
  formed: C-Cl in O=Cc1cc(OCCl)no1 82.5, H-Cl in hydrogen chloride, Cl 103.0